## Geometry, calculated (isolated molecules, Å, at the energy minimum)

### C=CCCOC(C)=O, C6H10O2

18
C6H10O2
H -2.2117 1.8779 1.6762
H -0.7289 2.8666 1.7149
C -1.1292 1.8699 1.5723
C 2.0193 -1.0912 0.6392
H -1.8317 -0.9942 -1.5818
H -0.1317 -2.2259 -0.2952
H 2.9260 -0.5956 0.9536
H -0.7280 1.1946 2.3253
H 0.3733 -1.9869 -1.9665
H -0.6511 0.2767 -1.9755
C -0.7502 1.3712 0.2111
O -1.2912 0.1576 -0.0156
H 1.5869 -1.8193 1.3136
C 0.1940 -1.4753 -1.0168
H 1.8963 -0.0813 -1.1885
C 1.4534 -0.8256 -0.5367
O -0.0630 1.9627 -0.5805
C -0.9324 -0.4820 -1.2490

Rotational constants (GHz): 2.950, 1.486, 1.258

### C[Si](C)(C)C1=C[C@@H](c2ccc(Cl)cc2)C1, C13H17ClSi

32
C13H17ClSi
H 0.1888 -4.1427 -0.8425
C 0.1263 -0.7761 1.1904
H -1.8806 -0.1528 -1.1731
C -1.1997 -0.3674 -0.3579
Cl 3.7927 -3.3743 -3.9824
H 1.3149 -0.0655 -1.4631
H 1.1970 -0.5733 1.1514
H -2.6161 3.8789 0.4871
H -2.6221 1.4244 3.1544
C -0.3964 -1.6103 -0.0331
C 0.8131 -3.4033 -1.3269
H -0.9504 1.5289 3.7063
C -1.7006 2.0012 3.0700
H 1.2643 2.5854 1.7864
H -3.3557 2.2933 0.2658
C 1.7828 -3.8210 -2.2338
H 0.3330 4.0727 1.6223
C 0.4712 3.0701 1.2147
H 3.0481 -0.7920 -3.0775
H -0.1264 -1.1874 2.1684
H -1.0059 -2.4636 0.2702
C 2.5792 -2.8703 -2.8527
H 1.9198 -4.8684 -2.4587
Si -1.1140 2.0841 1.2987
C -2.4171 2.8451 0.2014
C 0.6317 -2.0541 -1.0322
C 1.4468 -1.1191 -1.6750
H 0.8158 3.1706 0.1848
C 2.4192 -1.5167 -2.5818
H -2.0982 2.8436 -0.8419
H -1.8907 2.9998 3.4665
C -0.7711 0.3601 0.6940

Rotational constants (GHz): 1.289, 0.171, 0.162

### O=[N+]([O-])[C@@H]1C[C@@H](Cc2ccccc2)CO1, C11H13NO3

28
C11H13NO3
N -1.7820 -1.7364 -2.4746
C 1.1042 2.0704 0.0683
H -0.0654 0.3719 2.7473
H -1.0765 -1.5908 0.8308
H 0.8480 4.1705 -0.2729
C 0.4673 -1.0047 -0.5782
C -0.3320 2.4742 2.4080
C -0.0771 3.5465 1.5623
O -0.9254 -1.6249 -3.3321
H -2.2562 -2.9386 -0.8441
H 0.5039 -0.3554 -1.4540
O -0.2834 -3.1611 -1.2730
C 0.8536 0.9856 0.9101
C 0.6433 3.3412 0.3894
H 2.3595 -0.3531 0.1988
H 1.6675 1.9183 -0.8441
H -0.4337 4.5347 1.8146
C 0.1306 1.2028 2.0812
H -1.6261 -0.3459 -0.3015
H 1.5444 -2.4140 -1.8665
H 1.4249 -2.9232 -0.1653
C 1.3194 -0.3940 0.5305
C -0.9975 -1.2259 -0.1946
O -2.9389 -1.3560 -2.5599
H -0.8871 2.6253 3.3231
C 0.9128 -2.4113 -0.9814
C -1.3846 -2.3581 -1.1274
H 1.2865 -1.0482 1.4050

Rotational constants (GHz): 1.169, 0.324, 0.298

### O=[N+]([O-])[C@@H]1C[C@H](Cc2ccccc2)CO1, C11H13NO3

28
C11H13NO3
C 1.4342 2.2015 -1.8488
H -0.2320 -1.3358 -1.0095
H 4.0416 1.8665 0.2839
H -1.1133 0.9581 0.4331
H -0.1736 0.7945 -2.0587
C -0.2760 -0.9712 1.1211
C 2.4275 0.4704 0.0793
H -0.9247 -2.6488 2.4001
C 0.7483 1.0303 -1.5408
H 0.4561 -0.8126 1.9119
C 2.6196 2.5082 -1.1919
C 3.1163 1.6379 -0.2262
H 3.1556 3.4152 -1.4323
H -3.5160 -0.0729 1.2106
N -2.8143 -0.6566 -0.6581
C 1.2356 0.1521 -0.5736
O -2.5055 -1.8152 1.4188
C -1.3137 0.1612 1.1445
H 2.8236 -0.2066 0.8264
C 0.4737 -1.0932 -0.2138
O -3.0866 0.3984 -1.2104
C -1.1226 -2.2222 1.4198
H -1.3885 0.5979 2.1385
H 1.0425 2.8702 -2.6023
H 1.1626 -1.9379 -0.1388
H -0.9877 -2.9874 0.6559
C -2.6137 -0.5696 0.8678
O -2.6690 -1.7327 -1.2064

Rotational constants (GHz): 1.197, 0.387, 0.330

### O=C(N[C@@H]1CCc2cnncc21)N1CC[C@@H]2CCCCC[C@@H]2C1, C18H26N4O

49
C18H26N4O
H 1.7398 -1.4220 -4.7328
C 1.3121 -0.6846 -2.1234
H 1.3722 0.3464 -2.4868
H 1.7378 -3.9599 -4.9995
C -0.0704 -1.2130 -2.5316
H 0.3841 -3.1086 -1.5476
C -0.9264 -0.4343 -0.2750
H 3.2776 -2.2258 -4.5400
H -2.1335 -0.8478 -2.0016
H -1.0066 1.6015 5.9830
H 2.4069 -0.1604 -0.3318
H -3.6123 2.9799 5.6105
C -1.9222 4.2193 2.5112
C -1.2972 3.1719 3.1738
H 1.4850 -1.6538 -0.2041
H -0.1804 -4.5216 -3.5772
H 2.1736 -4.0867 -3.3101
H -0.2096 -0.9882 -3.5927
C -1.8911 2.6848 4.3198
H -1.1461 0.6079 -2.1183
C 1.4676 -0.6318 -0.6064
N -3.6369 4.2970 4.0512
H 3.3587 -0.8051 -2.7167
H 0.9049 2.3759 4.7663
H -1.5162 4.6615 1.6103
C 2.4956 -1.4731 -2.6973
H -1.2573 -2.9666 -2.1299
C -1.0902 1.5519 4.8988
O 1.8274 0.9447 1.5830
H 0.7988 0.7774 4.0320
C -1.1496 -0.4306 -1.7784
H -0.4334 -3.0456 -4.4827
C -3.0760 3.2889 4.7231
H 2.7595 -2.2770 -2.0019
C -0.0481 2.3974 2.8425
H 0.7786 3.0273 2.5137
N -0.3783 1.4247 1.8019
N 0.3882 0.1156 0.0178
C 0.1436 -3.4821 -3.6619
C 2.2969 -2.0988 -4.0789
C -0.2189 -2.7341 -2.3797
C 1.6242 -3.4713 -4.0294
H -1.1702 1.6668 1.2314
H -1.5636 0.6010 4.6473
C 0.6902 0.8248 1.1542
N -3.0612 4.7645 2.9445
H -0.9893 -1.4585 0.1156
C 0.2660 1.7110 4.1843
H -1.7043 0.1391 0.2196

Rotational constants (GHz): 0.726, 0.099, 0.094

### O=C(N[C@@H]1CCc2cnncc21)N1CC[C@H]2CCCCC[C@@H]2C1, C18H26N4O

49
C18H26N4O
H -3.4508 -3.1807 0.2932
C 2.8367 1.0274 -0.5790
C -4.8236 -1.0277 2.4048
O -0.2334 -1.1028 2.6992
H 4.4725 -0.1955 -1.2161
C 0.3677 0.5244 -0.4726
C 1.6364 0.4370 -1.3286
H 0.2757 1.1352 -2.8482
H 1.7037 0.0604 2.5641
H -6.7825 -0.4377 3.1318
C -5.7133 -0.2723 3.1591
C 2.9386 0.4202 0.8194
H -2.0865 0.5880 3.5250
H -3.8147 -1.5280 -0.1981
H 1.5903 2.2250 -2.5046
C 4.2928 1.2830 -2.7437
H 1.9474 1.3648 -4.6811
C -3.1193 0.3075 3.3706
H 4.0373 0.3545 -4.6746
N -1.5881 -0.9698 0.8813
H -1.8864 -0.3024 0.1908
H 3.6888 -0.6828 -3.3181
C -0.4095 -0.7001 1.5578
H 2.6372 2.1024 -0.4684
H 4.9232 1.4094 -0.6917
H 5.3521 1.2888 -3.0059
H 1.5715 -0.2768 -4.2209
C 1.6526 0.5662 1.6057
H 3.9412 2.3100 -2.8768
C 4.1844 0.8595 -1.2804
N -5.3161 0.7208 3.9555
C -3.7217 -2.1948 0.6625
H 0.0546 1.5778 -0.4196
H 3.7541 0.8957 1.3683
C -2.6576 -1.6142 1.6121
H -2.1972 -2.3951 2.2173
C -5.0416 -2.1733 1.4541
N -4.0182 1.0083 4.0651
C 2.0708 0.6329 -3.8801
H -0.4087 -0.0335 -0.9907
C 3.5604 0.3357 -3.6937
H 1.4481 1.6298 1.7865
H -5.1748 -3.0999 2.0163
C 1.3501 1.1678 -2.6451
H 3.1810 -0.6425 0.7313
C -3.4849 -0.7194 2.5077
H -5.9174 -2.0454 0.8207
H 1.8296 -0.6249 -1.5215
N 0.5473 -0.0129 0.8595

Rotational constants (GHz): 0.641, 0.105, 0.098